Calculated deprotonation enthalpies (isolated molecules, 298.15 K, ±0.4 kcal/mol)

O=CC(Cl)Cl

ion formed: atom; deprotonation enthalpy (kcal/mol)
- O=C[C-](Cl)Cl: C; 347.0

O=[N+]([O-])C(Cl)Cl

- O=[N+]([O-])[C-](Cl)Cl: C; 340.7